Bond lengths and angles (computed, gas phase, atoms numbered as in the SMILES, hydrogens last):

CN(c1nc2c([nH]1)CCCC2)[C@@H]1C[C@](C(N)=O)(C(F)F)CCN1:

bond,length (Å)
C1-N2,1.471
N2-C3,1.400
C3:N4,1.316
N4:C5,1.387
C5:C6,1.359
C6:N7,1.383
C6-C8,1.488
C8-C9,1.534
C9-C10,1.530
C10-C11,1.532
N2-C12,1.465
C12-C13,1.529
C13-C14,1.528
C14-C15,1.542
C15-N16,1.347
C15=O17,1.222
C14-C18,1.524
C18-F19,1.360
C18-F20,1.362
C14-C21,1.536
C21-C22,1.526
C22-N23,1.464
N7:C3,1.360
N23-C12,1.452
C11-C5,1.490

angle,value (degrees)
C1-N2-C3,111.3
C1-N2-C12,112.6
C3-N2-C12,111.1
N2-C3-N4,127.2
N2-C3-N7,121.2
N4-C3-N7,111.6
C3-N4-C5,105.2
N4-C5-C6,110.6
N4-C5-C11,125.8
C6-C5-C11,123.6
C5-C6-N7,105.3
C5-C6-C8,126.8
N7-C6-C8,127.9
C6-N7-C3,107.3

O=C(O)c1cccc(/C=C/C2CCC2)c1:

bond,length (Å)
O1=C2,1.205
C2-O3,1.349
C2-C4,1.483
C4:C5,1.396
C5:C6,1.387
C6:C7,1.390
C7:C8,1.399
C8-C9,1.467
C9=C10,1.339
C10-C11,1.483
C11-C12,1.551
C12-C13,1.543
C13-C14,1.543
C8:C15,1.397
C15:C4,1.389
C14-C11,1.552

angle,value (degrees)
O1-C2-O3,122.1
O1-C2-C4,124.9
O3-C2-C4,113.0
C2-C4-C5,121.8
C2-C4-C15,117.6
C5-C4-C15,120.7
C4-C5-C6,119.0
C5-C6-C7,120.2
C6-C7-C8,121.4
C7-C8-C9,119.1
C7-C8-C15,118.0
C9-C8-C15,123.0
C8-C9-C10,126.6
C9-C10-C11,124.3

C=C[C@@H](OC(=O)CC(=C)C)c1cccs1:

bond,length (Å)
C1=C2,1.330
C2-C3,1.497
C3-O4,1.441
O4-C5,1.347
C5=O6,1.204
C5-C7,1.509
C7-C8,1.508
C8=C9,1.333
C8-C10,1.499
C3-C11,1.498
C11:C12,1.369
C12:C13,1.420
C13:C14,1.367
C14:S15,1.710
S15:C11,1.721

angle,value (degrees)
C1-C2-C3,125.2
C2-C3-O4,108.2
C2-C3-C11,112.7
O4-C3-C11,109.4
C3-O4-C5,115.7
O4-C5-O6,124.0
O4-C5-C7,110.5
O6-C5-C7,125.5
C5-C7-C8,111.2
C7-C8-C9,121.2
C7-C8-C10,115.9
C9-C8-C10,122.8
C3-C11-C12,127.4
C3-C11-S15,121.3

CCc1cccnc1OC:

bond,length (Å)
C1-C2,1.528
C2-C3,1.500
C3:C4,1.381
C4:C5,1.398
C5:C6,1.378
C6:N7,1.344
N7:C8,1.317
C8-O9,1.350
O9-C10,1.425
C8:C3,1.411

angle,value (degrees)
C1-C2-C3,112.5
C2-C3-C4,122.8
C2-C3-C8,121.2
C4-C3-C8,115.9
C3-C4-C5,120.4
C4-C5-C6,118.0
C5-C6-N7,123.2
C6-N7-C8,117.5
N7-C8-O9,119.0
N7-C8-C3,124.9
O9-C8-C3,116.0
C8-O9-C10,116.1

C[C@@H]1CCC(=O)[C@H](F)C1:

bond,length (Å)
C1-C2,1.521
C2-C3,1.526
C3-C4,1.531
C4-C5,1.511
C5=O6,1.206
C5-C7,1.519
C7-F8,1.373
C7-C9,1.520
C9-C2,1.528

angle,value (degrees)
C1-C2-C3,111.3
C1-C2-C9,110.8
C3-C2-C9,110.0
C2-C3-C4,111.8
C3-C4-C5,110.4
C4-C5-O6,123.9
C4-C5-C7,113.5
O6-C5-C7,122.6
C5-C7-F8,110.6
C5-C7-C9,110.3
F8-C7-C9,110.2
C7-C9-C2,111.6

CO[C@@H]1CCC[C@@H](C(N)=O)C1:

bond,length (Å)
C1-O2,1.408
O2-C3,1.423
C3-C4,1.526
C4-C5,1.524
C5-C6,1.525
C6-C7,1.529
C7-C8,1.515
C8-N9,1.360
C8=O10,1.217
C7-C11,1.531
C11-C3,1.518

angle,value (degrees)
C1-O2-C3,113.7
O2-C3-C4,112.5
O2-C3-C11,106.3
C4-C3-C11,110.6
C3-C4-C5,111.2
C4-C5-C6,110.9
C5-C6-C7,111.1
C6-C7-C8,110.0
C6-C7-C11,110.5
C8-C7-C11,108.9
C7-C8-N9,115.6
C7-C8-O10,122.3
N9-C8-O10,122.1
C7-C11-C3,111.3